Conformers (calculated, isolated molecules, atoms numbered as in the SMILES, hydrogens last, machine-learned potential, ±0.1 kcal/mol)

CP(C)[C@H]1CCC[C@H]2NCS[C@@H]2[C@@H]1B(O)O:

| conformer | shape | relative energy (kcal/mol) |
| --- | --- | --- |
| 1 | C1-P2-C4-C5 58°; C12-C13-B14-O15 50°; C13-B14-O15-H36 -3°; C13-B14-O16-H37 -177° | 0.00 |
| 2 | C1-P2-C4-C5 -43°; C12-C13-B14-O15 116°; C13-B14-O15-H36 0°; C13-B14-O16-H37 -179° | 2.62 |
| 3 | C1-P2-C4-C5 63°; C12-C13-B14-O15 130°; C13-B14-O15-H36 -7°; C13-B14-O16-H37 -180° | 4.92 |
| 4 | C1-P2-C4-C5 -173°; C12-C13-B14-O15 -74°; C13-B14-O15-H36 -2°; C13-B14-O16-H37 -177° | 6.29 |

C[S@](=O)[C@@H]1CC[C@H]1C1CCC1:

| conformer | shape | relative energy (kcal/mol) |
| --- | --- | --- |
| 1 | C1-S2-C4-C5 -71°; C6-C7-C8-C9 -178° | 0.00 |
| 2 | C1-S2-C4-C5 -69°; C6-C7-C8-C9 57° | 0.02 |
| 3 | C1-S2-C4-C5 171°; C6-C7-C8-C9 177° | 0.10 |
| 4 | C1-S2-C4-C5 171°; C6-C7-C8-C9 -63° | 0.49 |
| 5 | C1-S2-C4-C5 -81°; C6-C7-C8-C9 176° | 0.70 |

CC(=O)CC(=C=O)CCC#N:

| conformer | shape | relative energy (kcal/mol) |
| --- | --- | --- |
| 1 | C1-C2-C4-C5 -167°; C2-C4-C5-C6 -94°; C4-C5-C8-C9 -59°; C5-C8-C9-C10 73° | 0.00 |
| 2 | C1-C2-C4-C5 -163°; C2-C4-C5-C6 -123°; C4-C5-C8-C9 65°; C5-C8-C9-C10 -67° | 0.47 |
| 3 | C1-C2-C4-C5 -90°; C2-C4-C5-C6 123°; C4-C5-C8-C9 -52°; C5-C8-C9-C10 -56° | 0.97 |
| 4 | C1-C2-C4-C5 87°; C2-C4-C5-C6 -123°; C4-C5-C8-C9 56°; C5-C8-C9-C10 176° | 1.89 |

O[C@H]1C[C@](S)(Cl)C[C@H]1Cl:

| conformer | shape | relative energy (kcal/mol) |
| --- | --- | --- |
| 1 | H10-O1-C2-C3 -167°; C3-C4-S5-H14 -177° | 0.00 |
| 2 | H10-O1-C2-C3 -168°; C3-C4-S5-H14 -62° | 0.48 |
| 3 | H10-O1-C2-C3 -167°; C3-C4-S5-H14 58° | 0.67 |
| 4 | H10-O1-C2-C3 -72°; C3-C4-S5-H14 -61° | 1.02 |
| 5 | H10-O1-C2-C3 -72°; C3-C4-S5-H14 180° | 1.31 |

O[C@H]1C[C@@](S)(Cl)C[C@H]1Cl:

| conformer | shape | relative energy (kcal/mol) |
| --- | --- | --- |
| 1 | H10-O1-C2-C3 -167°; C3-C4-S5-H14 -176° | 0.00 |
| 2 | H10-O1-C2-C3 -167°; C3-C4-S5-H14 54° | 0.66 |
| 3 | H10-O1-C2-C3 -71°; C3-C4-S5-H14 61° | 0.82 |
| 4 | H10-O1-C2-C3 -70°; C3-C4-S5-H14 -170° | 1.28 |
| 5 | H10-O1-C2-C3 -168°; C3-C4-S5-H14 -53° | 2.42 |

O[C@H]1C[C@@](S)(Cl)C[C@@H]1Cl:

| conformer | shape | relative energy (kcal/mol) |
| --- | --- | --- |
| 1 | H10-O1-C2-C3 177°; C3-C4-S5-H14 -177° | 0.00 |
| 2 | H10-O1-C2-C3 -54°; C3-C4-S5-H14 -175° | 0.01 |
| 3 | H10-O1-C2-C3 -54°; C3-C4-S5-H14 58° | 0.09 |
| 4 | H10-O1-C2-C3 178°; C3-C4-S5-H14 64° | 0.36 |
| 5 | H10-O1-C2-C3 -52°; C3-C4-S5-H14 -60° | 1.09 |